Conformers (computed, isolated molecules, atoms numbered as in the SMILES, hydrogens last, from a machine-learned potential, ±0.4 kJ/mol):

O=C(OCCc1ccccc1)c1cccc(Cl)c1:

| conformer | shape | relative energy (kJ/mol) |
| --- | --- | --- |
| 1 | O1-C2-O3-C4 -6°; C2-O3-C4-C5 -80°; O3-C4-C5-C6 -57°; C4-C5-C6-C7 -86°; O1-C2-C12-C13 -8° | 0.00 |
| 2 | O1-C2-O3-C4 1°; C2-O3-C4-C5 82°; O3-C4-C5-C6 177°; C4-C5-C6-C7 -93°; O1-C2-C12-C13 0° | 0.40 |
| 3 | O1-C2-O3-C4 -4°; C2-O3-C4-C5 -80°; O3-C4-C5-C6 -57°; C4-C5-C6-C7 -86°; O1-C2-C12-C13 171° | 0.48 |
| 4 | O1-C2-O3-C4 3°; C2-O3-C4-C5 177°; O3-C4-C5-C6 -62°; C4-C5-C6-C7 -83°; O1-C2-C12-C13 5° | 0.49 |
| 5 | O1-C2-O3-C4 1°; C2-O3-C4-C5 82°; O3-C4-C5-C6 177°; C4-C5-C6-C7 85°; O1-C2-C12-C13 -179° | 0.85 |

F[C@H](CCc1cncnn1)[C@@H]1CCCN1:

| conformer | shape | relative energy (kJ/mol) |
| --- | --- | --- |
| 1 | F1-C2-C3-C4 59°; C2-C3-C4-C5 61°; C3-C4-C5-C6 -123°; F1-C2-C11-C12 -175° | 0.00 |
| 2 | F1-C2-C3-C4 56°; C2-C3-C4-C5 64°; C3-C4-C5-C6 -111°; F1-C2-C11-C12 61° | 0.70 |
| 3 | F1-C2-C3-C4 62°; C2-C3-C4-C5 179°; C3-C4-C5-C6 109°; F1-C2-C11-C12 60° | 2.26 |
| 4 | F1-C2-C3-C4 55°; C2-C3-C4-C5 61°; C3-C4-C5-C6 -111°; F1-C2-C11-C12 -164° | 2.30 |
| 5 | F1-C2-C3-C4 168°; C2-C3-C4-C5 -62°; C3-C4-C5-C6 -93°; F1-C2-C11-C12 -58° | 3.74 |

CC(=O)N[C@H](c1nnns1)[Si](C)(C)C:

| conformer | shape | relative energy (kJ/mol) |
| --- | --- | --- |
| 1 | C1-C2-N4-C5 -179°; C2-N4-C5-C6 73°; N4-C5-C6-N7 139°; N4-C5-Si11-C12 -141° | 0.00 |
| 2 | C1-C2-N4-C5 174°; C2-N4-C5-C6 -140°; N4-C5-C6-N7 -22°; N4-C5-Si11-C12 -170° | 0.07 |
| 3 | C1-C2-N4-C5 170°; C2-N4-C5-C6 -86°; N4-C5-C6-N7 -47°; N4-C5-Si11-C12 170° | 4.00 |
| 4 | C1-C2-N4-C5 -173°; C2-N4-C5-C6 -108°; N4-C5-C6-N7 -176°; N4-C5-Si11-C12 72° | 6.24 |
| 5 | C1-C2-N4-C5 -177°; C2-N4-C5-C6 -91°; N4-C5-C6-N7 175°; N4-C5-Si11-C12 67° | 6.40 |

N#CC/C=C/c1cccc(C#N)c1:

| conformer | shape | relative energy (kJ/mol) |
| --- | --- | --- |
| 1 | C2-C3-C4-C5 -1°; C4-C5-C6-C7 -167° | 0.00 |
| 2 | C2-C3-C4-C5 -1°; C4-C5-C6-C7 13° | 1.43 |
| 3 | C2-C3-C4-C5 -122°; C4-C5-C6-C7 -15° | 4.31 |
| 4 | C2-C3-C4-C5 122°; C4-C5-C6-C7 -3° | 4.53 |